# Proton affinities, calculated (isolated molecules, 298.15 K, from a machine-learned potential, ±2 kJ/mol)

## COC1CC(CN)C(=O)O1

{"ion_formed": "COC1CC(C[NH3+])C(=O)O1", "atom": "N", "proton_affinity_kj_per_mol": 937}

## COC1CC(CO)C(=O)O1

{"ion_formed": "COC1CC(CO)C(=[OH+])O1", "atom": "O", "proton_affinity_kj_per_mol": 875}
{"ion_formed": "C[OH+]C1CC(CO)C(=O)O1", "atom": "O", "proton_affinity_kj_per_mol": 845}
{"ion_formed": "COC1CC(CO)C(=O)[OH+]1", "atom": "O", "proton_affinity_kj_per_mol": 776}

## COC1CC(CO)OC1=O

{"ion_formed": "COC1CC(CO)OC1=[OH+]", "atom": "O", "proton_affinity_kj_per_mol": 860}
{"ion_formed": "C[OH+]C1CC(CO)OC1=O", "atom": "O", "proton_affinity_kj_per_mol": 848}
{"ion_formed": "COC1CC(CO)[OH+]C1=O", "atom": "O", "proton_affinity_kj_per_mol": 787}

## COC1CC(F)C(=O)O1

{"ion_formed": "COC1CC(F)C(=[OH+])O1", "atom": "O", "proton_affinity_kj_per_mol": 821}
{"ion_formed": "C[OH+]C1CC(F)C(=O)O1", "atom": "O", "proton_affinity_kj_per_mol": 773}